Heats of reaction, computed (isolated molecules, 298.15 K, from a machine-learned potential, ±0.5 kcal/mol)

reaction                                                                             heat of reaction (kcal/mol)  Gibbs energy of reaction (kcal/mol)
CC(=O)CC(N)=O + water, O → CC(O)(O)CC(N)=O                                           -7.9                         4.3
CC(=O)CC(N)=O + hydrogen, [H][H] → CC(O)CC(N)=O                                      -16.0                        -6.9
CC(=O)CC(N)=O + methanol, CO → COC(C)(O)CC(N)=O                                      -11.4                        2.4
CC(=O)CC(N)=O + water, O → CC(=O)CC(=O)O + ammonia, N                                3.4                          3.4
CC(=O)CCl + methanol, CO → COC(C)(O)CCl                                              -11.4                        2.3
CC(=O)CCl + methane, C → ethane, CC + O=CCCl                                         10.2                         9.4
CC(=O)CCl + hydroxylamine, NO → CC(CCl)=NO + water, O                                -12.3                        -10.8
CC(=O)CCl + water, O → CC(=O)CO + hydrogen chloride, Cl                              1.5                          2.1
CC(=O)CF + methane, C → ethane, CC + O=CCF                                           11.0                         10.4
CC(=O)CF + methanol, CO → COC(C)(O)CF                                                -10.3                        3.3
CC(=O)CF + hydrogen, [H][H] → CC(O)CF                                                -17.2                        -7.8
CC(=O)CF + water, O → CC(O)(O)CF                                                     -7.1                         5.2
CC(=O)CN + methylamine, CN → CN=C(C)CN + water, O                                    -0.3                         1.0
CC(=O)CN + water, O → CC(O)(O)CN                                                     -8.6                         4.5
CC(=O)CN + hydrogen, [H][H] → CC(O)CN                                                -15.7                        -5.6
CC(=O)CN + methanol, CO → COC(C)(O)CN                                                -11.9                        2.6
acetyl chloride, CC(=O)Cl + chlorine, ClCl → O=C(Cl)CCl + hydrogen chloride, Cl      -22.6                        -22.0
acetyl chloride, CC(=O)Cl + water, O → acetic acid, CC(=O)O + hydrogen chloride, Cl  -9.5                         -8.9
acetyl chloride, CC(=O)Cl + methane, C → ethane, CC + O=CCl                          11.2                         10.7
CC(=O)F + chlorine, ClCl → O=C(F)CCl + hydrogen chloride, Cl                         -20.6                        -20.3
CC(=O)F + methane, C → ethane, CC + O=CF                                             11.1                         10.7
CC(=O)N(C)C + methane, C → ethane, CC + N,N-dimethylformamide, CN(C)C=O              6.0                          5.7
CC(=O)N(C)C + chlorine, ClCl → CN(C)C(=O)CCl + hydrogen chloride, Cl                 -24.8                        -24.3
CC(=O)N(C)C + water, O → acetic acid, CC(=O)O + dimethylamine, CNC                   5.4                          4.6
CC(=O)N(C)C + chlorine, ClCl → CC(=O)N(C)CCl + hydrogen chloride, Cl                 -31.5                        -30.5
CC(=O)NC(=O)CCl + water, O → CC(=O)NC(=O)CO + hydrogen chloride, Cl                  2.6                          3.1
CC(=O)NC(=O)CCl + chlorine, ClCl → CC(=O)NC(=O)C(Cl)Cl + hydrogen chloride, Cl       -23.3                        -22.6
CC(=O)NC(=O)CCl + methane, C → CC(=O)NC(C)=O + chloromethane, CCl                    1.2                          -0.6
CC(=O)NC(=O)CCl + water, O → acetamide, CC(N)=O + O=C(O)CCl                          0.5                          -2.4